Tautomers, computed (gas phase, 298.15 K, ±0.4 kcal/mol)

| tautomer A | tautomer B | ΔH (A to B) (kcal/mol) | ΔG (A to B) (kcal/mol) |
| --- | --- | --- | --- |
| NC(O)=CC(O)CCO | NC(=O)CC(O)CCO | -22.9 | -23.4 |
| N=C(O)CC(O)CCO | NC(=O)CC(O)CCO | -14.6 | -15.8 |
| CC(C)C=C(O)C=O | CC(C)CC(O)=C=O | 20.2 | 19.5 |
| CC(C)CC(=O)C=O | CC(C)CC(O)=C=O | 20.0 | 19.7 |
| OC=COC=CCF | O=CCOC=CCF | -7.1 | -6.9 |
| C=C1N=C(OC)C=CN1 | COc1ccnc(C)n1 | -21.7 | -22.1 |
| C=C1N=CC=C(OC)N1 | COc1ccnc(C)n1 | -28.5 | -28.8 |
| NCCC#CC=C(O)O | NCCC#CCC(=O)O | -14.9 | -15.1 |
| OC(O)=CC1C=CCC1 | O=C(O)CC1C=CCC1 | -24.9 | -25.1 |
| N#CC=C(S)B(O)O | N#CCC(=S)B(O)O | 4.1 | 4.0 |
| C=CCC(=C)O | C=CCC(C)=O | -11.2 | -11.9 |
| CC=CC(C)=O | C=CCC(C)=O | 4.7 | 4.4 |
| C=C(O)C=CC | C=CCC(C)=O | -5.9 | -6.7 |
| C=CC=C(C)O | C=CCC(C)=O | -5.4 | -6.0 |
| CCN=C(O)CCl | CCNC(=O)CCl | -15.8 | -16.0 |
| CCNC(O)=CCl | CCNC(=O)CCl | -23.8 | -24.3 |
| CCCC=NC=C(O)O | CCCC=NCC(=O)O | -16.0 | -16.0 |
| OC=C1N=CN=N1 | O=Cc1ncn[nH]1 | -23.2 | -23.4 |
| O=CC1N=CN=N1 | O=Cc1ncn[nH]1 | -33.7 | -33.0 |
| O=Cc1nc[nH]n1 | O=Cc1ncn[nH]1 | -2.7 | -2.7 |
| O=Cc1nnc[nH]1 | O=Cc1ncn[nH]1 | -4.4 | -4.4 |